Calculated isomers (isolated molecules, 298.15 K):

C10H8F3NO2 (±0.3 kcal/mol)

isomer                               ΔH relative to the lowest isomer listed (kcal/mol)
O=C(/C=C\[C@@H](O)C(F)(F)F)c1ccncc1  0.2
O=C(/C=C/[C@@H](O)C(F)(F)F)c1ccncc1  0.0

C8H9F3O2 (±0.2 kcal/mol)

isomer                               ΔH relative to the lowest isomer listed (kcal/mol)
CC(=O)[C@@H]1CC[C@H](C(F)(F)F)C1=O   0.0
CC(=O)[C@@H]1CC[C@@H](C(F)(F)F)C1=O  0.2

C14H11NO (±0.3 kcal/mol)

isomer                      ΔH relative to the lowest isomer listed (kcal/mol)
O=Cc1ccc(/N=C\c2ccccc2)cc1  4.4
O=Cc1ccc(/N=C/c2ccccc2)cc1  0.0

C4H5N3 (±0.3 kcal/mol)

isomer         ΔH relative to the lowest isomer listed (kcal/mol)
C=Cc1cnn[nH]1  12.6
Nc1ccnnc1      0.0
Cc1cncnn1      5.0

C10H14N4S (±0.2 kcal/mol)

isomer                             ΔH relative to the lowest isomer listed (kcal/mol)
c1nnc2c(n1)NCS[C@@H]1CCCC[C@H]21   1.3
c1nnc2c(n1)NCS[C@@H]1CCCC[C@@H]21  0.0

C10H13ClN6S (±0.3 kcal/mol)

isomer                                     ΔH relative to the lowest isomer listed (kcal/mol)
C[C@@H](Sc1ncnc2n[nH]cc12)[C@@]1(Cl)CCNN1  0.0
C[C@@H](Sc1ncnc2n[nH]cc12)[C@]1(Cl)CCNN1   0.3

C13H11N3O2S (±0.8 kcal/mol)

isomer                                    ΔH relative to the lowest isomer listed (kcal/mol)
O=S(=O)(Cc1ccnc2cn[nH]c12)c1ccccc1        25.7
OC(O)(Nc1ccccc1)c1cccc2nsnc12             5.4
c1cncc(COc2cc[nH]c2Oc2cncs2)c1            56.0
O=S(=O)(Nc1ccccc1)c1[nH]nc2ccccc12        27.9
O=S(=O)(Nc1ccc[nH]1)c1ccc2ccncc2c1        18.0
C#Cc1ccc(Nc2ncccn2)cc1S(C)(=O)=O          53.1
CC(=O)c1ncc([C@@H](O)c2ccc3ncsc3c2)[nH]1  0.0
ONc1ncccc1OCc1ccc2scnc2c1                 48.7

C11H13F (±0.5 kcal/mol)

isomer                                             ΔH relative to the lowest isomer listed (kcal/mol)
F[C@@H]1CC[C@H](c2ccccc2)C1                        0.0
C/C(=C/CF)Cc1ccccc1                                16.3
(4-fluorophenyl)cyclopentane (Fc1ccc(C2CCCC2)cc1)  3.2
F[C@@H]1CCC[C@H]1c1ccccc1                          0.9
CC[C@@H]1C[C@H]1c1ccc(F)cc1                        20.8